## Geometry and vibrations of O=C(CCc1ccccc1)C[C@@H](O)CCO, C13H18O3 (computed, isolated molecules, Å, at the energy minimum)

Frequencies (harmonic, cm-1): 17, 21, 32, 57, 77, 105, 113, 154, 199, 214, 269, 288, 314, 355, 392, 409, 423, 463, 474, 523, 536, 546, 589, 595, 596, 629, 708, 739, 767, 809, 845, 860, 867, 910, 912, 940, 955, 984, 990, 1008, 1018, 1037, 1055, 1063, 1084, 1108, 1114, 1130, 1149, 1174, 1199, 1206, 1221, 1228, 1235, 1254, 1260, 1319, 1320, 1338, 1353, 1364, 1387, 1392, 1397, 1406, 1432, 1456, 1466, 1474, 1475, 1484, 1496, 1521, 1536, 1632, 1654, 1750, 2986, 3008, 3026, 3033, 3036, 3044, 3074, 3078, 3086, 3091, 3113, 3166, 3183, 3191, 3200, 3210, 3766, 3778
Zero-point energy: 182.9 kcal/mol
Entropy at 298.15 K (vibrations below 60 cm^-1 counted as 60): 532.5 J/(mol K)
Rotational constants (GHz): 0.817, 0.267, 0.233

34
O=C(CCc1ccccc1)C[C@@H](O)CCO
O 0.6148 -2.4053 -0.3849
C -0.2718 -1.6108 -0.6350
C -1.7195 -1.9711 -0.3874
C -2.5570 -0.8536 0.2351
C -1.9686 -0.2580 1.4921
C -1.2212 -1.0216 2.3889
C -0.7017 -0.4504 3.5469
C -0.9189 0.8937 3.8243
C -1.6590 1.6657 2.9351
C -2.1758 1.0921 1.7795
C 0.0280 -0.2593 -1.2404
C 1.5143 -0.0059 -1.4268
O 2.0899 -0.9994 -2.2719
C 1.7791 1.3511 -2.0497
C 3.2598 1.6397 -2.2479
O 3.8298 0.8956 -3.3050
H -1.7268 -2.8725 0.2228
H -2.1500 -2.2389 -1.3565
H -3.5489 -1.2553 0.4532
H -2.7093 -0.0542 -0.4915
H -1.0310 -2.0668 2.1873
H -0.1234 -1.0580 4.2284
H -0.5118 1.3374 4.7214
H -1.8297 2.7134 3.1381
H -2.7472 1.6992 1.0883
H -0.4889 -0.1937 -2.2035
H -0.4044 0.5102 -0.5953
H 1.9998 -0.0483 -0.4453
H 1.9944 -1.8330 -1.7978
H 1.2722 1.4140 -3.0157
H 1.3500 2.1143 -1.3956
H 3.7940 1.4548 -1.3078
H 3.3997 2.6891 -2.5031
H 3.5391 -0.0142 -3.1805